Conformers (calculated, isolated molecules, atoms numbered as in the SMILES, hydrogens last, ±0.004 eV):

CN[C@]1(OC)CC[C@H](CCO)C1:

conformer,shape,ΔE (eV)
1,C1-N2-C3-O4 -50°; N2-C3-O4-C5 -61°; C7-C8-C9-C10 -180°; C8-C9-C10-O11 -59°; C9-C10-O11-H29 -61°,0.000
2,C1-N2-C3-O4 68°; N2-C3-O4-C5 63°; C7-C8-C9-C10 63°; C8-C9-C10-O11 65°; C9-C10-O11-H29 -65°,0.017
3,C1-N2-C3-O4 -50°; N2-C3-O4-C5 -61°; C7-C8-C9-C10 76°; C8-C9-C10-O11 -65°; C9-C10-O11-H29 64°,0.021
4,C1-N2-C3-O4 51°; N2-C3-O4-C5 60°; C7-C8-C9-C10 71°; C8-C9-C10-O11 -63°; C9-C10-O11-H29 -58°,0.022
5,C1-N2-C3-O4 -49°; N2-C3-O4-C5 -62°; C7-C8-C9-C10 75°; C8-C9-C10-O11 -65°; C9-C10-O11-H29 -180°,0.026

CN[C@]1(OC)CC[C@@H](CCO)C1:

conformer,shape,ΔE (eV)
1,C1-N2-C3-O4 172°; N2-C3-O4-C5 -67°; C7-C8-C9-C10 56°; C8-C9-C10-O11 65°; C9-C10-O11-H29 -75°; hydrogen bond O11-H···O4 1.85 Å,0.000
2,C1-N2-C3-O4 50°; N2-C3-O4-C5 59°; C7-C8-C9-C10 -63°; C8-C9-C10-O11 -62°; C9-C10-O11-H29 178°,0.031
3,C1-N2-C3-O4 -48°; N2-C3-O4-C5 -62°; C7-C8-C9-C10 179°; C8-C9-C10-O11 63°; C9-C10-O11-H29 -60°,0.035
4,C1-N2-C3-O4 49°; N2-C3-O4-C5 62°; C7-C8-C9-C10 -179°; C8-C9-C10-O11 177°; C9-C10-O11-H29 179°,0.048
5,C1-N2-C3-O4 67°; N2-C3-O4-C5 59°; C7-C8-C9-C10 -64°; C8-C9-C10-O11 -61°; C9-C10-O11-H29 -64°,0.069

NS(=O)(=O)[C@]1([C@H](O)/C=N\O)COC[C@H]1S:

conformer,shape,ΔE (eV)
1,H16-N1-S2-O3 29°; N1-S2-C5-C6 -158°; S2-C5-C6-O7 71°; C5-C6-O7-H19 -57°; C5-C6-C8-N9 -91°; hydrogen bond O7-H···O3 1.93 Å,0.000
2,H16-N1-S2-O3 39°; N1-S2-C5-C6 77°; S2-C5-C6-O7 -59°; C5-C6-O7-H19 176°; C5-C6-C8-N9 -178°; hydrogen bond N1-H···O7 2.21 Å; hydrogen bond O7-H···O10 2.03 Å,0.037
3,H16-N1-S2-O3 35°; N1-S2-C5-C6 77°; S2-C5-C6-O7 -53°; C5-C6-O7-H19 177°; C5-C6-C8-N9 -179°; hydrogen bond N1-H···O7 2.22 Å; hydrogen bond O7-H···O10 2.06 Å,0.055
4,H16-N1-S2-O3 129°; N1-S2-C5-C6 -78°; S2-C5-C6-O7 -178°; C5-C6-O7-H19 173°; C5-C6-C8-N9 -176°; hydrogen bond O7-H···O10 2.03 Å,0.127
5,H16-N1-S2-O3 -20°; N1-S2-C5-C6 100°; S2-C5-C6-O7 65°; C5-C6-O7-H19 -64°; C5-C6-C8-N9 -89°; hydrogen bond O7-H···O3 1.97 Å,0.155

NS(=O)(=O)[C@]1([C@H](O)/C=N\O)COC[C@@H]1S:

conformer,shape,ΔE (eV)
1,H16-N1-S2-O3 32°; N1-S2-C5-C6 -54°; S2-C5-C6-O7 -65°; C5-C6-O7-H19 48°; C5-C6-C8-N9 -99°; hydrogen bond O7-H···O4 1.95 Å,0.000
2,H16-N1-S2-O3 104°; N1-S2-C5-C6 167°; S2-C5-C6-O7 -177°; C5-C6-O7-H19 179°; C5-C6-C8-N9 178°; hydrogen bond O7-H···O10 1.99 Å,0.176
3,H16-N1-S2-O3 24°; N1-S2-C5-C6 -45°; S2-C5-C6-O7 77°; C5-C6-O7-H19 -59°; C5-C6-C8-N9 -96°,0.185
4,H16-N1-S2-O3 155°; N1-S2-C5-C6 -74°; S2-C5-C6-O7 -174°; C5-C6-O7-H19 177°; C5-C6-C8-N9 -179°; hydrogen bond O7-H···O10 2.03 Å,0.193
5,H16-N1-S2-O3 12°; N1-S2-C5-C6 -173°; S2-C5-C6-O7 -171°; C5-C6-O7-H19 179°; C5-C6-C8-N9 -180°; hydrogen bond O7-H···O10 1.99 Å,0.271

O=C(Nc1ccccc1)NC(F)F:

conformer,shape,ΔE (eV)
1,O1-C2-N3-C4 -178°; C2-N3-C4-C5 -54°; O1-C2-N10-C11 7°; C2-N10-C11-F12 -141°,0.000
2,O1-C2-N3-C4 1°; C2-N3-C4-C5 166°; O1-C2-N10-C11 9°; C2-N10-C11-F12 -146°,0.015
3,O1-C2-N3-C4 1°; C2-N3-C4-C5 -3°; O1-C2-N10-C11 -6°; C2-N10-C11-F12 -113°,0.019
4,O1-C2-N3-C4 3°; C2-N3-C4-C5 5°; O1-C2-N10-C11 -153°; C2-N10-C11-F12 -68°,0.041
5,O1-C2-N3-C4 0°; C2-N3-C4-C5 -17°; O1-C2-N10-C11 150°; C2-N10-C11-F12 -162°,0.081

CO[C@H]1CCCCC[C@]1(OC(F)(F)F)S(N)(=O)=O:

conformer,shape,ΔE (eV)
1,C1-O2-C3-C4 88°; C8-C9-O10-C11 -34°; C9-O10-C11-F12 -55°; C8-C9-S15-N16 157°; C9-S15-N16-H33 -80°; hydrogen bond N16-H···O2 2.12 Å,0.000
2,C1-O2-C3-C4 86°; C8-C9-O10-C11 -56°; C9-O10-C11-F12 36°; C8-C9-S15-N16 165°; C9-S15-N16-H33 47°; hydrogen bond N16-H···O2 2.07 Å,0.027
3,C1-O2-C3-C4 77°; C8-C9-O10-C11 142°; C9-O10-C11-F12 -53°; C8-C9-S15-N16 164°; C9-S15-N16-H33 49°; hydrogen bond N16-H···O2 2.22 Å,0.133
4,C1-O2-C3-C4 -55°; C8-C9-O10-C11 -43°; C9-O10-C11-F12 -165°; C8-C9-S15-N16 -89°; C9-S15-N16-H33 145°,0.193
5,C1-O2-C3-C4 77°; C8-C9-O10-C11 -41°; C9-O10-C11-F12 -44°; C8-C9-S15-N16 -92°; C9-S15-N16-H33 -97°,0.268